**Calculated proton affinities (isolated molecules, 298.15 K, from a machine-learned potential, ±1.9 kJ/mol)**

O=C(O)CC=NCCl:

ion formed         atom  proton affinity (kJ/mol)
O=C(O)CC=[NH+]CCl  N     913.6

CC(=O)C=C(C)O:

ion formed         atom  proton affinity (kJ/mol)
CC(=[OH+])C=C(C)O  O     864.3